A distorted molecule: computed positions (Å), relaxed positions (Å), forces (meV/Å, ±9) and work on the way back, half of force times distance (meV); atoms in the order of the SMILES, hydrogens last

## C=C(C)CN(C)C(=O)CCCO

atom x y z x0 y0 z0 Fx Fy Fz work
C1 -0.737 -1.357 2.169 -0.797 -1.311 2.170 -676 5247 2042 142
C2 -0.493 0.013 2.308 -0.521 -0.016 2.315 -1090 -5921 -145 101
C3 -1.113 0.771 3.334 -1.141 0.838 3.379 164 4662 2308 206
C4 0.413 0.671 1.445 0.441 0.717 1.411 2992 3684 -2949 177
N5 1.185 -0.085 0.425 1.146 -0.110 0.459 -1039 576 3290 69
C6 2.319 -0.762 0.978 2.357 -0.751 0.938 2691 264 -502 63
C7 0.723 -0.423 -0.786 0.680 -0.391 -0.783 -4057 3370 1791 144
O8 1.341 -1.118 -1.476 1.278 -1.156 -1.535 2645 -3631 -4057 105
C9 -0.675 0.211 -1.196 -0.624 0.274 -1.196 4948 3807 -4116 246
C10 -1.209 -0.205 -2.609 -1.125 -0.211 -2.551 2587 76 3776 218
C11 -0.509 0.473 -3.705 -0.504 0.530 -3.727 190 2862 -671 89
O12 0.938 0.499 -3.710 0.908 0.586 -3.679 -3523 5397 -3760 229
H13 -0.281 -1.821 1.408 -0.334 -1.903 1.392 1425 -2089 -2454 68
H14 -1.495 -1.777 2.768 -1.497 -1.805 2.828 -453 -739 507 26
H15 -0.348 1.246 4.086 -0.377 1.244 4.045 -931 -979 -1323 42
H16 -1.813 0.270 3.973 -1.852 0.271 3.975 -497 -403 -96 9
H17 -1.568 1.750 2.908 -1.662 1.690 2.937 308 -1612 585 42
H18 -0.097 1.488 0.829 -0.095 1.514 0.895 361 -801 1154 28
H19 1.221 1.245 2.046 1.190 1.219 2.032 -1232 -773 -733 34
H20 2.152 -1.288 1.939 2.157 -1.259 1.881 -326 437 -559 22
H21 2.619 -1.505 0.197 2.684 -1.471 0.197 144 643 921 16
H22 3.196 0.017 1.151 3.141 -0.009 1.093 -1615 -1628 -370 76
H23 -1.270 0.059 -0.438 -1.366 0.074 -0.420 -3600 -812 3714 200
H24 -0.441 1.400 -1.247 -0.471 1.356 -1.219 -620 -2497 272 68
H25 -2.240 -0.113 -2.561 -2.206 -0.073 -2.605 -1969 611 -557 -9
H26 -1.006 -1.220 -2.529 -0.930 -1.281 -2.642 286 -2291 -838 128
H27 -0.862 0.029 -4.601 -0.839 0.065 -4.659 -181 -184 -1219 30
H28 -0.858 1.567 -3.677 -0.855 1.564 -3.732 602 -1382 -294 11
H29 1.157 -0.170 -3.216 1.214 -0.196 -3.199 2468 -5894 4285 183

Sum of the work: 2763 meV. Energy above the relaxed shape: 2737 meV